**Enthalpies of isomers, computed (gas phase, 298.15 K)**

**C9H11NOS (±0.01 eV)**

| isomer | enthalpy above the lowest of these (eV) |
| --- | --- |
| CC(=O)NC/C=C/c1cccs1 | 0.000 |
| CC(=O)NC/C=C\c1cccs1 | 0.099 |

**C11H10O2S (±0.01 eV)**

| isomer | enthalpy above the lowest of these (eV) |
| --- | --- |
| C(=C/c1ccco1)/OCc1cccs1 | 0.000 |
| C(=C\c1ccco1)/OCc1cccs1 | 0.012 |

**C11H15ClF6N2O4 (±0.015 eV)**

| isomer | enthalpy above the lowest of these (eV) |
| --- | --- |
| CO[C@@]1(OC(F)(F)F)[C@@H](C(F)(F)F)[C@H]([N+](=O)[O-])C[C@@H](Cl)[C@@]1(C)CN | 0.000 |
| CO[C@@]1(OC(F)(F)F)[C@H](C(F)(F)F)[C@H]([N+](=O)[O-])C[C@H](Cl)[C@@]1(C)CN | 0.053 |
| CO[C@@]1(OC(F)(F)F)[C@@H](C(F)(F)F)[C@@H]([N+](=O)[O-])C[C@H](Cl)[C@]1(C)CN | 0.081 |
| CO[C@@]1(OC(F)(F)F)[C@@H](C(F)(F)F)[C@@H]([N+](=O)[O-])C[C@H](Cl)[C@@]1(C)CN | 0.135 |

**C8H9N3O (±0.01 eV)**

| isomer | enthalpy above the lowest of these (eV) |
| --- | --- |
| c1nnc2c(n1)[C@@H]1OCC[C@@H]1C2 | 0.000 |
| c1nnc2c(n1)[C@@H]1OCC[C@H]1C2 | 0.605 |

**C13H14O (±0.01 eV)**

| isomer | enthalpy above the lowest of these (eV) |
| --- | --- |
| C=CC(=C)CO/C=C\c1ccccc1 | 0.000 |
| C=CC(=C)CO/C=C/c1ccccc1 | 0.008 |

**C15H24N2O3 (±0.013 eV)**

| isomer | enthalpy above the lowest of these (eV) |
| --- | --- |
| CC(=O)N[C@@H]1C[C@@H](C#N)C[C@H](C)[C@]2(CO)COCC[C@@H]12 | 0.000 |
| CC(=O)N[C@@H]1C[C@@H](C#N)C[C@@H](C)[C@@]2(CO)COCC[C@H]12 | 0.074 |
| CC(=O)N[C@@H]1C[C@@H](C#N)C[C@H](C)[C@@]2(CO)COCC[C@@H]12 | 0.190 |
| CC(=O)N[C@@H]1C[C@@H](C#N)C[C@H](C)[C@]2(CO)COCC[C@H]12 | 0.214 |

**C7H12O2S (±0.02 eV)**

| isomer | enthalpy above the lowest of these (eV) |
| --- | --- |
| C=CC[C@@H](O)C(=O)CSC | 0.000 |
| COC(=O)CSCC1CC1 | 0.040 |
| C[S@@](=O)[C@H]1CC[C@H](C=O)C1 | 0.053 |
| OC[C@@]12CSCC[C@@H]1CO2 | 0.224 |
| C=C(C)C[C@@H](C=O)[S@@](C)=O | 0.746 |
| C=CC/C=C/[C@@H](O)[S@](C)=O | 1.124 |
| C#CCC[C@@](O)(OC)SC | 1.281 |
| CO[C@@H]1C[C@@H]1/C=C/[S@](C)=O | 1.976 |

**C6H13NO (±0.016 eV)**

| isomer | enthalpy above the lowest of these (eV) |
| --- | --- |
| CCCNC(=O)CC | 0.000 |
| N[C@@H]1CCCC[C@H]1O | 0.262 |
| CC(C)CC(=O)CN | 0.536 |
| C[C@@H]1CO[C@@H](CN)C1 | 0.878 |
| OCCN1CCCC1 | 1.094 |
| CCC/C(=N\C)OC | 1.127 |
| CC(C)/C=N/CCO | 1.129 |
| NC/C=C\CCCO | 1.293 |